**Conformers, computed (isolated molecules, atoms numbered as in the SMILES, hydrogens last, from a machine-learned potential, ±0.1 kcal/mol)**

CN(/C=N/c1cnc2cnccc2n1)N[C@H]1CSS[C@H]1[N+](=O)[O-]:

conformer	shape	relative energy (kcal/mol)
1	C1-N2-C3-N4 -167°; C3-N4-C5-C6 -164°; C1-N2-N15-C16 -105°; N2-N15-C16-C17 159°; S19-C20-N21-O22 -77°; hydrogen bond N15-H···O23 2.27 Å	0.00
2	C1-N2-C3-N4 -168°; C3-N4-C5-C6 -168°; C1-N2-N15-C16 -103°; N2-N15-C16-C17 156°; S19-C20-N21-O22 -76°; hydrogen bond N15-H···O23 2.19 Å	0.57
3	C1-N2-C3-N4 -168°; C3-N4-C5-C6 -171°; C1-N2-N15-C16 -102°; N2-N15-C16-C17 157°; S19-C20-N21-O22 102°; hydrogen bond N15-H···O22 2.19 Å	0.60
4	C1-N2-C3-N4 -162°; C3-N4-C5-C6 -159°; C1-N2-N15-C16 -118°; N2-N15-C16-C17 73°; S19-C20-N21-O22 47°	2.73
5	C1-N2-C3-N4 -161°; C3-N4-C5-C6 -160°; C1-N2-N15-C16 -117°; N2-N15-C16-C17 73°; S19-C20-N21-O22 -135°	2.74

CN(/C=N/c1cnc2cnccc2n1)N[C@H]1CSS[C@@H]1[N+](=O)[O-]:

conformer	shape	relative energy (kcal/mol)
1	C1-N2-C3-N4 -168°; C3-N4-C5-C6 -166°; C1-N2-N15-C16 -88°; N2-N15-C16-C17 -177°; S19-C20-N21-O22 -96°; hydrogen bond N15-H···N4 2.12 Å	0.00
2	C1-N2-C3-N4 164°; C3-N4-C5-C6 161°; C1-N2-N15-C16 97°; N2-N15-C16-C17 71°; S19-C20-N21-O22 -95°	1.17
3	C1-N2-C3-N4 167°; C3-N4-C5-C6 179°; C1-N2-N15-C16 95°; N2-N15-C16-C17 78°; S19-C20-N21-O22 -101°	1.22
4	C1-N2-C3-N4 -153°; C3-N4-C5-C6 -156°; C1-N2-N15-C16 -118°; N2-N15-C16-C17 -59°; S19-C20-N21-O22 -74°	2.15
5	C1-N2-C3-N4 6°; C3-N4-C5-C6 161°; C1-N2-N15-C16 -100°; N2-N15-C16-C17 -176°; S19-C20-N21-O22 -104°	3.87

CN(/C=N\c1cnc2cnccc2n1)N[C@H]1CSS[C@H]1[N+](=O)[O-]:

conformer	shape	relative energy (kcal/mol)
1	C1-N2-C3-N4 -171°; C3-N4-C5-C6 -155°; C1-N2-N15-C16 -122°; N2-N15-C16-C17 37°; S19-C20-N21-O22 -179°; hydrogen bond N15-H···N14 1.94 Å	0.00
2	C1-N2-C3-N4 -172°; C3-N4-C5-C6 -171°; C1-N2-N15-C16 -90°; N2-N15-C16-C17 151°; S19-C20-N21-O22 93°; hydrogen bond N15-H···N14 1.86 Å	0.26
3	C1-N2-C3-N4 -10°; C3-N4-C5-C6 146°; C1-N2-N15-C16 89°; N2-N15-C16-C17 62°; S19-C20-N21-O22 -85°; hydrogen bond N15-H···O23 2.15 Å	2.28
4	C1-N2-C3-N4 -158°; C3-N4-C5-C6 -126°; C1-N2-N15-C16 -60°; N2-N15-C16-C17 168°; S19-C20-N21-O22 -168°	2.59
5	C1-N2-C3-N4 156°; C3-N4-C5-C6 -126°; C1-N2-N15-C16 105°; N2-N15-C16-C17 -107°; S19-C20-N21-O22 74°	3.57